## Bonds broken and formed (calculated, isolated molecules, 298.15 K, bond dissociation enthalpies in kJ/mol, machine-learned potential, ±2 kJ/mol)

NCc1ccc([N+](=O)[O-])cc1 + S -> O=[N+]([O-])c1ccc(CS)cc1 + N
Broken: C-N in NCc1ccc([N+](=O)[O-])cc1 304.7, S-H in S 380.5
Formed: C-S in O=[N+]([O-])c1ccc(CS)cc1 256.8, N-H in N 448.6
ΔH = 685.2 - 705.4 = -20.2 kJ/mol

O=C(O)c1ccc(OS(=O)(=O)O)cc1 + ClCl -> Cl + O=C(O)c1ccc(OS(=O)(=O)O)c(Cl)c1
Broken: H-C in O=C(O)c1ccc(OS(=O)(=O)O)cc1 482.4, Cl-Cl in ClCl 242.0
Formed: H-Cl in Cl 431.1, C-Cl in O=C(O)c1ccc(OS(=O)(=O)O)c(Cl)c1 407.7
ΔH = 724.4 - 838.8 = -114.4 kJ/mol